Computed conformers (gas phase, atoms numbered as in the SMILES, hydrogens last, from a machine-learned potential, ±0.4 kJ/mol):

**O=C[C@@H](O)[C@@H](O)CCCl**

| conformer | shape | ΔE (kJ/mol) |
| --- | --- | --- |
| 1 | O1-C2-C3-O4 0°; C2-C3-O4-H12 -1°; C2-C3-C5-O6 57°; C3-C5-O6-H14 169°; C3-C5-C7-C8 162°; hydrogen bond O4-H···O1 2.01 Å | 0.0 |
| 2 | O1-C2-C3-O4 2°; C2-C3-O4-H12 -4°; C2-C3-C5-O6 62°; C3-C5-O6-H14 80°; C3-C5-C7-C8 -44°; hydrogen bond O4-H···O1 2.01 Å | 0.7 |
| 3 | O1-C2-C3-O4 0°; C2-C3-O4-H12 0°; C2-C3-C5-O6 179°; C3-C5-O6-H14 49°; C3-C5-C7-C8 178°; hydrogen bond O4-H···O1 2.05 Å; hydrogen bond O6-H···O4 2.30 Å | 0.9 |
| 4 | O1-C2-C3-O4 3°; C2-C3-O4-H12 -6°; C2-C3-C5-O6 165°; C3-C5-O6-H14 58°; C3-C5-C7-C8 60°; hydrogen bond O4-H···O1 2.05 Å | 6.4 |
| 5 | O1-C2-C3-O4 2°; C2-C3-O4-H12 -2°; C2-C3-C5-O6 61°; C3-C5-O6-H14 74°; C3-C5-C7-C8 177°; hydrogen bond O4-H···O1 2.01 Å | 8.1 |

**O=C[C@@H](O)[C@H](O)CF**

| conformer | shape | ΔE (kJ/mol) |
| --- | --- | --- |
| 1 | O1-C2-C3-O4 5°; C2-C3-O4-H11 -9°; C2-C3-C5-O6 -67°; C3-C5-O6-H13 -44°; C3-C5-C7-F8 -63°; hydrogen bond O4-H···O1 2.03 Å; hydrogen bond O6-H···O4 2.23 Å | 0.0 |
| 2 | O1-C2-C3-O4 -6°; C2-C3-O4-H11 6°; C2-C3-C5-O6 -169°; C3-C5-O6-H13 43°; C3-C5-C7-F8 -66°; hydrogen bond O4-H···O1 2.00 Å; hydrogen bond O6-H···O4 2.11 Å | 5.1 |
| 3 | O1-C2-C3-O4 5°; C2-C3-O4-H11 -6°; C2-C3-C5-O6 67°; C3-C5-O6-H13 -89°; C3-C5-C7-F8 70°; hydrogen bond O4-H···O1 2.02 Å | 6.0 |
| 4 | O1-C2-C3-O4 2°; C2-C3-O4-H11 -6°; C2-C3-C5-O6 61°; C3-C5-O6-H13 -177°; C3-C5-C7-F8 179°; hydrogen bond O4-H···O1 2.03 Å | 6.0 |
| 5 | O1-C2-C3-O4 6°; C2-C3-O4-H11 -10°; C2-C3-C5-O6 -58°; C3-C5-O6-H13 -54°; C3-C5-C7-F8 -172°; hydrogen bond O4-H···O1 2.03 Å | 7.3 |

**O=CC[C@@H](O)[C@@H](O)C(=O)O**

| conformer | shape | ΔE (kJ/mol) |
| --- | --- | --- |
| 1 | O1-C2-C3-C4 -9°; C2-C3-C4-O5 57°; C3-C4-O5-H15 -59°; C3-C4-C6-O7 -67°; C4-C6-O7-H17 -44°; hydrogen bond O5-H···O1 2.02 Å; hydrogen bond O7-H···O5 2.15 Å; hydrogen bond O10-H···O7 1.90 Å | 0.0 |
| 2 | O1-C2-C3-C4 31°; C2-C3-C4-O5 -49°; C3-C4-O5-H15 38°; C3-C4-C6-O7 -168°; C4-C6-O7-H17 25°; hydrogen bond O5-H···O1 1.85 Å; hydrogen bond O7-H···O5 1.97 Å; hydrogen bond O10-H···O7 1.91 Å | 4.2 |
| 3 | O1-C2-C3-C4 -17°; C2-C3-C4-O5 -65°; C3-C4-O5-H15 101°; C3-C4-C6-O7 -80°; C4-C6-O7-H17 47°; hydrogen bond O5-H···O7 2.20 Å; hydrogen bond O7-H···O1 1.73 Å; hydrogen bond O10-H···O7 1.98 Å | 6.3 |
| 4 | O1-C2-C3-C4 -2°; C2-C3-C4-O5 177°; C3-C4-O5-H15 180°; C3-C4-C6-O7 179°; C4-C6-O7-H17 128°; hydrogen bond O7-H···O9 2.03 Å | 6.6 |

**O=CC[C@@H](O)[C@H](O)C(=O)O**

| conformer | shape | ΔE (kJ/mol) |
| --- | --- | --- |
| 1 | O1-C2-C3-C4 -11°; C2-C3-C4-O5 59°; C3-C4-O5-H15 -58°; C3-C4-C6-O7 65°; C4-C6-O7-H17 -135°; hydrogen bond O5-H···O1 2.02 Å; hydrogen bond O7-H···O9 2.02 Å; hydrogen bond O10-H···O5 1.80 Å | 0.0 |
| 2 | O1-C2-C3-C4 -6°; C2-C3-C4-O5 61°; C3-C4-O5-H15 -65°; C3-C4-C6-O7 -169°; C4-C6-O7-H17 34°; hydrogen bond O5-H···O1 2.09 Å; hydrogen bond O7-H···O5 2.03 Å; hydrogen bond O10-H···O7 1.88 Å | 5.5 |
| 3 | O1-C2-C3-C4 12°; C2-C3-C4-O5 -54°; C3-C4-O5-H15 50°; C3-C4-C6-O7 -171°; C4-C6-O7-H17 31°; hydrogen bond O5-H···O1 1.98 Å; hydrogen bond O7-H···O5 2.05 Å; hydrogen bond O10-H···O7 1.89 Å | 7.3 |
| 4 | O1-C2-C3-C4 -78°; C2-C3-C4-O5 -67°; C3-C4-O5-H15 174°; C3-C4-C6-O7 -178°; C4-C6-O7-H17 -106°; hydrogen bond O5-H···O7 2.23 Å; hydrogen bond O7-H···O9 2.03 Å; hydrogen bond O10-H···O1 1.79 Å | 8.1 |
| 5 | O1-C2-C3-C4 -9°; C2-C3-C4-O5 58°; C3-C4-O5-H15 -61°; C3-C4-C6-O7 -72°; C4-C6-O7-H17 -32°; hydrogen bond O5-H···O1 2.04 Å; hydrogen bond O7-H···O5 2.03 Å; hydrogen bond O10-H···O7 1.96 Å | 10.6 |